# Electron affinities of radicals, computed (isolated molecules, 298.15 K, ±1.8 kJ/mol)

| radical | anion | electron affinity (kJ/mol) |
| --- | --- | --- |
| [O]c1ccc(O)o1 | [O-]c1ccc(O)o1 | 143.5 |